# Proton affinities, computed (gas phase, 298.15 K, machine-learned potential, ±2 kJ/mol)

## N#Cc1ccc(CC=O)cc1

ion formed,atom,proton affinity (kJ/mol)
[NH+]#Cc1ccc(CC=O)cc1,N,820
N#Cc1ccc(CC=[OH+])cc1,O,781

## NC(=O)CC(=O)C(N)=O

ion formed,atom,proton affinity (kJ/mol)
NC(=O)C(=O)CC(N)=[OH+],O,906

## NC(=O)CC(=O)CC(=O)O

ion formed,atom,proton affinity (kJ/mol)
NC(=[OH+])CC(=O)CC(=O)O,O,907
NC(=O)CC(=O)CC(O)=[OH+],O,866

## NC(=O)CC(=O)S

ion formed,atom,proton affinity (kJ/mol)
NC(=[OH+])CC(=O)S,O,880